# Calculated bond strengths (isolated molecules, 298.15 K, some bonds left out, machine-learned potential, ±2 kJ/mol)

## C=CNNc1nn[nH]n1

bond  radicals formed                           bond dissociation enthalpy (kJ/mol)
C-N   [CH]=C (vinyl radical) + [NH]Nc1nn[nH]n1  339
N-N   C=C[NH] + [NH]c1nn[nH]n1                  186
C-N   C=CN[NH] + [c]1nn[nH]n1                   379
C-H   [CH]=CNNc1nn[nH]n1 + [H] (hydrogen atom)  473
C-H   C=[C]NNc1nn[nH]n1 + [H] (hydrogen atom)   459
N-H   C=C[N]Nc1nn[nH]n1 + [H] (hydrogen atom)   316
N-H   C=CN[N]c1nn[nH]n1 + [H] (hydrogen atom)   303
N-H   C=CNNC1=N[N]N=N1 + [H] (hydrogen atom)    393

## Brc1c[nH]c(-c2ccccc2)n1

bond  radicals formed                                  bond dissociation enthalpy (kJ/mol)
C-Br  [Br] (bromine atom) + [c]1c[nH]c(-c2ccccc2)n1    356
C-C   Brc1c[nH][c]n1 + [c]1ccccc1 (phenyl radical)     526
C-H   Brc1[c][nH]c(-c2ccccc2)n1 + [H] (hydrogen atom)  510
N-H   BrC1=C[N]C(c2ccccc2)=N1 + [H] (hydrogen atom)    360
C-H   Brc1c[nH]c(-c2[c]cccc2)n1 + [H] (hydrogen atom)  466
C-H   Brc1c[nH]c(-c2c[c]ccc2)n1 + [H] (hydrogen atom)  472
C-H   Brc1c[nH]c(-c2cc[c]cc2)n1 + [H] (hydrogen atom)  473

## CS(=O)COC(=O)C=Cc1ccccc1

bond  radicals formed                                     bond dissociation enthalpy (kJ/mol)
C-S   [CH3] (methyl radical) + O=[S]COC(=O)C=Cc1ccccc1    228
C-S   C[S]=O + [CH2]OC(=O)C=Cc1ccccc1                     208
C-O   [CH2]S(C)=O + [O]C(=O)C=Cc1ccccc1                   359
C-C   CS(=O)CO[C]=O + [CH]=Cc1ccccc1                      450
C-C   [CH]=CC(=O)OCS(C)=O + [c]1ccccc1 (phenyl radical)   499
C-H   [CH2]S(=O)COC(=O)C=Cc1ccccc1 + [H] (hydrogen atom)  424
C-H   CS(=O)[CH]OC(=O)C=Cc1ccccc1 + [H] (hydrogen atom)   410
C-H   CS(=O)COC(=O)[C]=Cc1ccccc1 + [H] (hydrogen atom)    473
C-H   CS(=O)COC(=O)C=[C]c1ccccc1 + [H] (hydrogen atom)    439
C-H   CS(=O)COC(=O)C=Cc1[c]cccc1 + [H] (hydrogen atom)    471
C-H   CS(=O)COC(=O)C=Cc1c[c]ccc1 + [H] (hydrogen atom)    473
C-H   CS(=O)COC(=O)C=Cc1cc[c]cc1 + [H] (hydrogen atom)    473

## C=CC(Cc1ccccc1)SC=CS(C)(=O)=O

bond  radicals formed                                          bond dissociation enthalpy (kJ/mol)
C-C   [CH]=C (vinyl radical) + CS(=O)(=O)C=CS[CH]Cc1ccccc1     402
C-C   C=C[CH]SC=CS(C)(=O)=O + [CH2]c1ccccc1 (benzyl radical)   258
C-C   [CH2]C(C=C)SC=CS(C)(=O)=O + [c]1ccccc1 (phenyl radical)  432
C-S   C=C[CH]Cc1ccccc1 + CS(=O)(=O)C=C[S]                      251
C-S   C=CC([S])Cc1ccccc1 + [CH]=CS(C)(=O)=O                    373
C-S   [CH]=CSC(C=C)Cc1ccccc1 + C[S](=O)=O                      347
C-S   C=CC(Cc1ccccc1)SC=C[S](=O)=O + [CH3] (methyl radical)    300
C-H   [CH]=CC(Cc1ccccc1)SC=CS(C)(=O)=O + [H] (hydrogen atom)   465
C-H   C=[C]C(Cc1ccccc1)SC=CS(C)(=O)=O + [H] (hydrogen atom)    451
C-H   C=C[C](Cc1ccccc1)SC=CS(C)(=O)=O + [H] (hydrogen atom)    351
C-H   C=CC([CH]c1ccccc1)SC=CS(C)(=O)=O + [H] (hydrogen atom)   368
C-H   C=CC(Cc1[c]cccc1)SC=CS(C)(=O)=O + [H] (hydrogen atom)    470
C-H   C=CC(Cc1c[c]ccc1)SC=CS(C)(=O)=O + [H] (hydrogen atom)    472
C-H   C=CC(Cc1cc[c]cc1)SC=CS(C)(=O)=O + [H] (hydrogen atom)    473
C-H   C=CC(Cc1ccccc1)S[C]=CS(C)(=O)=O + [H] (hydrogen atom)    436
C-H   C=CC(Cc1ccccc1)SC=[C]S(C)(=O)=O + [H] (hydrogen atom)    472
C-H   [CH2]S(=O)(=O)C=CSC(C=C)Cc1ccccc1 + [H] (hydrogen atom)  433

## O=C(OC(F)(F)F)c1nnc(Cl)c2c(S)nsc12

bond  radicals formed                                              bond dissociation enthalpy (kJ/mol)
C-O   O=[C]c1nnc(Cl)c2c(S)nsc12 + [O]C(F)(F)F                      433
C-O   [O]C(=O)c1nnc(Cl)c2c(S)nsc12 + F[C](F)F                      418
C-F   O=C(O[C](F)F)c1nnc(Cl)c2c(S)nsc12 + [F] (fluorine atom)      531
C-C   O=[C]OC(F)(F)F + Sc1nsc2[c]nnc(Cl)c12                        424
C-Cl  O=C(OC(F)(F)F)c1nn[c]c2c(S)nsc12 + [Cl] (chlorine atom)      386
C-S   O=C(OC(F)(F)F)c1nnc(Cl)c2[c]nsc12 + [SH] (sulfanyl radical)  369
S-H   O=C(OC(F)(F)F)c1nnc(Cl)c2c([S])nsc12 + [H] (hydrogen atom)   364

## O=C=C(CBr)c1ccc([N+](=O)[O-])cc1

bond  radicals formed                                            bond dissociation enthalpy (kJ/mol)
C-C   O=C=[C]c1ccc([N+](=O)[O-])cc1 + [CH2]Br                    359
C-Br  [CH2]C(=C=O)c1ccc([N+](=O)[O-])cc1 + [Br] (bromine atom)   253
C-C   O=C=[C]CBr + O=[N+]([O-])c1cc[c]cc1                        451
C-H   O=C=C([CH]Br)c1ccc([N+](=O)[O-])cc1 + [H] (hydrogen atom)  389
C-H   O=C=C(CBr)c1[c]cc([N+](=O)[O-])cc1 + [H] (hydrogen atom)   474
C-H   O=C=C(CBr)c1c[c]c([N+](=O)[O-])cc1 + [H] (hydrogen atom)   484

## CC(C)c1cc[nH]c1

bond  radicals formed                            bond dissociation enthalpy (kJ/mol)
C-C   [CH3] (methyl radical) + C[CH]c1cc[nH]c1   324
C-C   C[CH]C (isopropyl radical) + [c]1cc[nH]c1  447
C-H   [CH2]C(C)c1cc[nH]c1 + [H] (hydrogen atom)  426
C-H   C[C](C)c1cc[nH]c1 + [H] (hydrogen atom)    364
C-H   CC(C)c1[c]c[nH]c1 + [H] (hydrogen atom)    497
C-H   CC(C)c1c[c][nH]c1 + [H] (hydrogen atom)    499
N-H   CC(C)C1=C[N]C=C1 + [H] (hydrogen atom)     392
C-H   CC(C)c1[c][nH]cc1 + [H] (hydrogen atom)    501